## Conformers, calculated (isolated molecules, atoms numbered as in the SMILES, hydrogens last, machine-learned potential, ±0.4 kJ/mol)

### O=[N+]([O-])c1ccc(O)[nH]1

conformer: shape, energy above the lowest (kJ/mol)
1: O1-N2-C4-C5 0°; C6-C7-O8-H12 1°, 0.0
2: O1-N2-C4-C5 0°; C6-C7-O8-H12 -176°, 11.0

### O=[N+]([O-])c1ccc(S)[nH]1

1: O1-N2-C4-C5 180°; C6-C7-S8-H12 -96°, 0.0
2: O1-N2-C4-C5 180°; C6-C7-S8-H12 -3°, 7.8

### OB(O)c1ccc[nH]1

1: H9-O1-B2-O3 180°; O1-B2-O3-H10 0°; O1-B2-C4-C5 -1°, 0.0
2: H9-O1-B2-O3 0°; O1-B2-O3-H10 0°; O1-B2-C4-C5 0°, 13.8
3: H9-O1-B2-O3 0°; O1-B2-O3-H10 180°; O1-B2-C4-C5 0°, 16.6